Computed bonds broken and formed (isolated molecules, 298.15 K, bond dissociation enthalpies in kcal/mol, ±0.6 kcal/mol)

C=CCNC(=O)OCC(N)=O + CCl → CC(N)=O + C=CCNC(=O)OCCl
Broken: C-C in C=CCNC(=O)OCC(N)=O 86.5, C-Cl in CCl 83.6
Formed: C-C in CC(N)=O 87.7, C-Cl in C=CCNC(=O)OCCl 81.7
ΔH = 170.1 - 169.4 = 0.7 kcal/mol